## Tautomeric equilibria (calculated, isolated molecules, 298.15 K, ±0.4 kcal/mol)

| tautomer A | tautomer B | ΔH (A to B) (kcal/mol) | ΔG (A to B) (kcal/mol) |
| --- | --- | --- | --- |
| NC(=O)c1cocc1-c1ccccc1 | N=C(O)c1cocc1-c1ccccc1 | 11.2 | 11.8 |
| NC(=O)c1cocc1Br | N=C(O)c1cocc1Br | 11.4 | 11.9 |
| NC(=O)c1cocc1C(=O)O | N=C(O)c1cocc1C(=O)O | 13.3 | 13.5 |
| NC(=O)c1cocc1C1CC1 | N=C(O)c1cocc1C1CC1 | 11.0 | 11.2 |
| NC(=O)c1cocc1Cl | N=C(O)c1cocc1Cl | 11.5 | 12.0 |
| NC(=O)c1cocc1N | N=C(O)c1cocc1N | 13.0 | 13.2 |